# Computed effects of one substituent (isolated molecules, 298.15 K, from a machine-learned potential, ±2 kJ/mol)

## Bond dissociation enthalpy

substituent: molecule | product | bond dissociation enthalpy (kJ/mol)
- aminomethyl: NCCC(=O)Nc1cccc(F)c1 | NCCC(=O)Nc1[c]c(F)ccc1 + [H] | 483
- acetyl: CC(=O)CC(=O)Nc1cccc(F)c1 | CC(=O)CC(=O)Nc1[c]c(F)ccc1 + [H] | 484
- cyclopropyl: O=C(CC1CC1)Nc1cccc(F)c1 | O=C(CC1CC1)Nc1[c]c(F)ccc1 + [H] | 484
- acetamido: CC(=O)NCC(=O)Nc1cccc(F)c1 | CC(=O)NCC(=O)Nc1[c]c(F)ccc1 + [H] | 484
- hydroxymethyl: O=C(CCO)Nc1cccc(F)c1 | O=C(CCO)Nc1[c]c(F)ccc1 + [H] | 484
- benzyl: O=C(CCc1ccccc1)Nc1cccc(F)c1 | O=C(CCc1ccccc1)Nc1[c]c(F)ccc1 + [H] | 484
- phenyl: O=C(Cc1ccccc1)Nc1cccc(F)c1 | O=C(Cc1ccccc1)Nc1[c]c(F)ccc1 + [H] | 484
- H: CC(=O)Nc1cccc(F)c1 | CC(=O)Nc1[c]c(F)ccc1 + [H] | 485

- dimethylamino: COc1ncccc1N(C)C | COc1nc[c]cc1N(C)C + [H] | 476
- amino: COc1ncccc1N | COc1nc[c]cc1N + [H] | 477
- isopropyl: COc1ncccc1C(C)C | COc1nc[c]cc1C(C)C + [H] | 478
- acetamido: COc1ncccc1NC(C)=O | COc1nc[c]cc1NC(C)=O + [H] | 478
- methyl: COc1ncccc1C | COc1nc[c]cc1C + [H] | 478
- aminomethyl: COc1ncccc1CN | COc1nc[c]cc1CN + [H] | 478
- ethynyl: C#Cc1cccnc1OC | C#Cc1c[c]cnc1OC + [H] | 480
- methylsulfonyl: COc1ncccc1S(C)(=O)=O | COc1nc[c]cc1S(C)(=O)=O + [H] | 482

## Hydrolysis of the C(=O)-N bond with O

substituent: molecule | product | reaction enthalpy (kJ/mol)
- cyano: CN(C)CC(=O)N(C)CC#N | CN(C)CC(=O)O + CNCC#N | 17
- carboxymethyl: CN(C)CC(=O)N(C)CCC(=O)O | CN(C)CC(=O)O + CNCCC(=O)O | 22
- trifluoromethyl: CN(C)CC(=O)N(C)CC(F)(F)F | CN(C)CC(=O)O + CNCC(F)(F)F | 22
- methyl: CCN(C)C(=O)CN(C)C | CCNC + CN(C)CC(=O)O | 24
- tert-butyl: CN(C)CC(=O)N(C)CC(C)(C)C | CN(C)CC(=O)O + CNCC(C)(C)C | 25
- ethyl: CCCN(C)C(=O)CN(C)C | CCCNC + CN(C)CC(=O)O | 27
- isopropyl: CC(C)CN(C)C(=O)CN(C)C | CN(C)CC(=O)O + CNCC(C)C | 27
- acetyl: CC(=O)CN(C)C(=O)CN(C)C | CN(C)CC(=O)O + CNCC(C)=O | 29